**Geometry of NS(=O)(=O)C(=O)[C@@H]1CC[C@H](F)[C@@H](NC(=O)c2ncno2)C1, C10H13FN4O5S, computed (gas phase, Å, at the energy minimum)**

Rotational constants (GHz): 0.457, 0.178, 0.139

34
NS(=O)(=O)C(=O)[C@@H]1CC[C@H](F)[C@@H](NC(=O)c2ncno2)C1 C10H13FN4O5S
N 1.828 2.363 -0.287
S 2.616 1.987 1.067
O 3.934 2.509 0.962
O 1.780 2.236 2.200
C 2.730 0.151 0.899
O 3.668 -0.299 0.305
C 1.639 -0.670 1.565
C 1.839 -2.159 1.285
C 1.475 -2.519 -0.156
C 0.071 -2.072 -0.491
F -0.216 -2.377 -1.817
C -0.092 -0.583 -0.280
N -1.445 -0.185 -0.633
C -1.785 1.101 -0.795
O -1.051 2.063 -0.632
C -3.211 1.273 -1.206
N -4.086 0.333 -1.389
C -5.191 1.062 -1.747
N -5.009 2.351 -1.782
O -3.670 2.499 -1.417
C 0.218 -0.243 1.177
H 2.360 2.877 -0.969
H 0.818 2.462 -0.271
H 1.756 -0.464 2.633
H 2.870 -2.445 1.480
H 1.206 -2.720 1.976
H 1.549 -3.595 -0.309
H 2.167 -2.039 -0.848
H -0.665 -2.609 0.118
H 0.601 -0.056 -0.942
H -2.130 -0.881 -0.886
H -6.146 0.626 -1.984
H 0.054 0.815 1.361
H -0.483 -0.789 1.814